## Geometry, calculated (gas phase, Å, at the energy minimum)

### COc1cncc(Cl)c1, C6H6ClNO

Rotational constants (GHz): 2.358, 0.974, 0.692

15
COc1cncc(Cl)c1
O -1.7829 0.2189 0.0785
H 2.8536 -1.9646 0.6376
C -0.3708 -1.5226 0.7393
C 1.9038 -1.4681 0.5011
C -0.5179 -0.2496 0.1740
H -3.0122 1.6891 -0.5184
C 0.6171 0.4314 -0.2427
H -1.2541 -2.0574 1.0625
C -1.9460 1.4926 -0.5203
H -1.5758 1.4914 -1.5466
H -1.4314 2.2646 0.0533
N 0.8029 -2.1156 0.8997
Cl 3.2923 0.5847 -0.5653
C 1.8399 -0.2086 -0.0673
H 0.5814 1.4138 -0.6855

### CO[C@H]1[C@H](NC(C)=O)NCC[C@@H]1/C=C\n1cnnc1, C12H19N5O2

Rotational constants (GHz): 0.755, 0.207, 0.188

38
CO[C@H]1[C@H](NC(C)=O)NCC[C@@H]1/C=C\n1cnnc1
C 1.3720 -0.2588 0.9365
H 0.0157 1.5987 -2.2761
N -3.9596 1.9139 1.5896
N -5.1616 1.3046 1.2701
C -3.0181 -0.1712 -1.1625
H 0.8451 -3.5004 1.5083
N 2.5689 0.5329 0.7301
H 5.5188 0.5691 -0.6229
C 4.6678 1.1665 -0.3107
H 0.0940 3.0560 -1.2630
C -3.0579 1.4507 0.7678
H -1.3855 -2.9404 0.4873
H -5.6534 -0.1140 -0.2282
H 1.5254 2.0172 -1.4360
C 0.3622 -0.0383 -0.1965
O -0.0139 1.3304 -0.2195
H 2.2121 -1.9785 0.3282
H 2.8356 1.1822 1.4459
H -1.3726 -0.5181 0.9467
C 0.4361 2.0295 -1.3641
H -3.6270 -0.2080 -2.0545
N -3.6109 0.5448 -0.0982
C -0.4954 -2.3517 0.2581
C 3.4490 0.2800 -0.2699
C -4.9281 0.5100 0.2641
O 3.2495 -0.5843 -1.1124
H 4.8801 1.6411 0.6447
N 1.7189 -1.6527 1.1532
H 0.9045 0.1167 1.8507
H -2.0207 1.7340 0.7204
H -1.5110 -1.2549 -2.0385
C -1.8284 -0.7714 -1.1208
C 0.5302 -2.4661 1.3789
H -0.0667 -2.7539 -0.6650
C -0.8899 -0.8885 0.0375
H 0.0779 -2.1463 2.3223
H 0.8299 -0.3232 -1.1431
H 4.5070 1.9422 -1.0585

### O/N=C/[C@H]1CCC[C@H](Br)C1, C7H12BrNO

Rotational constants (GHz): 1.650, 0.475, 0.411

22
O/N=C/[C@H]1CCC[C@H](Br)C1
O -4.0995 0.0649 0.4818
H 1.8307 1.6912 -0.5154
C 0.0058 0.3662 1.1072
H 1.9260 0.0058 -2.3047
H -0.3782 -0.9350 -2.0765
Br 2.2205 -1.3261 1.7985
H 1.8811 -1.2948 -1.1267
C 1.5240 0.3857 1.1129
C -0.5544 -0.5789 0.0516
C -2.0479 -0.5727 0.0013
N -2.7249 0.2287 0.7207
H -0.2418 -1.5992 0.2992
H -2.5553 -1.2536 -0.6804
H -0.3279 0.7595 -1.6139
C 0.0155 -0.2408 -1.3320
H -4.4904 0.7044 1.0804
H 3.1900 0.6093 -0.2321
C 2.1025 0.6600 -0.2643
H -0.3298 1.3835 0.8833
C 1.5396 -0.2772 -1.3253
H -0.3794 0.1168 2.0941
H 1.8939 1.1024 1.8401